Computed geometry (isolated molecules, Å, at the energy minimum)

C1C[C@H]2CSCC[C@@H]2N1, C7H13NS:

Rotational constants (GHz): 2.752, 1.061, 0.815

22
C7H13NS
N 0.529 -0.514 -1.737
C -2.182 1.182 0.359
S -1.818 0.522 2.006
H 2.381 0.247 0.604
C -0.019 0.351 1.859
H 0.305 -0.140 2.776
C -0.123 0.231 -0.664
C 0.340 -0.447 0.624
H -2.069 -0.665 -0.749
H 2.618 -0.230 -1.661
H 0.444 1.341 1.825
H 0.002 -1.367 -1.885
C -1.627 0.335 -0.782
H -1.895 0.792 -1.737
C 1.864 -0.869 -1.203
H -0.162 -1.419 0.680
H 0.294 1.248 -0.672
H -1.794 2.200 0.292
H -3.269 1.238 0.313
C 1.825 -0.653 0.333
H 2.254 -1.487 0.886
H 2.103 -1.897 -1.465

O=C(O)[C@H](NF)c1ccc(F)cc1, C8H7F2NO2:

Rotational constants (GHz): 1.645, 0.421, 0.397

20
C8H7F2NO2
H -0.694 -2.069 3.072
F -2.108 1.106 -3.454
H -0.213 -0.635 -3.587
C 0.160 -0.071 -0.249
H 1.176 -1.345 -1.644
O -0.123 0.147 2.920
H -2.402 2.019 -1.063
H 1.591 -1.381 0.659
O -0.138 -2.007 2.285
C -1.619 1.284 -1.168
C -0.375 -0.224 -2.602
N 2.013 0.590 1.113
C 1.043 -0.477 0.909
C -1.365 0.722 -2.406
C 0.211 -0.720 2.156
C 0.390 -0.614 -1.511
F 2.826 0.135 2.200
H 1.515 1.359 1.563
C -0.848 0.879 -0.085
H -1.040 1.301 0.892

O=C(/N=C\c1ccnnc1)c1ccc(NC(F)(F)F)[nH]1, C11H8F3N5O:

Rotational constants (GHz): 0.567, 0.188, 0.164

28
C11H8F3N5O
O 2.198 1.286 1.185
H 1.200 -3.471 0.936
C 0.722 0.266 -4.067
N -1.349 -3.074 2.903
C 0.159 1.429 0.037
H -0.511 1.840 -4.112
N -0.471 -3.654 2.086
H -1.958 1.469 0.598
C -1.214 -1.784 3.186
C 0.983 1.355 1.233
H 1.771 1.417 -1.316
H -2.361 1.425 -2.088
F 1.869 -0.063 -3.472
F -0.085 -0.799 -3.949
H -0.757 0.684 3.973
N 0.773 1.425 -1.188
H -1.959 -1.384 3.861
C -1.419 1.435 -1.568
C 0.521 -2.927 1.577
C -0.171 1.420 -2.160
C -0.218 0.465 3.053
H 1.550 -1.043 1.405
N 0.287 1.458 2.443
C 0.709 -1.570 1.830
C -0.209 -0.960 2.666
C -1.207 1.450 -0.172
F 0.944 0.450 -5.364
N 0.203 1.452 -3.516

N#Cc1ccc(P(=O)(O)O)o1, C5H4NO4P:

Rotational constants (GHz): 2.364, 0.563, 0.503

15
C5H4NO4P
O 0.105 -0.886 0.574
H 3.245 0.430 -1.369
N -1.084 -2.857 3.123
O 0.804 1.913 -2.082
O 1.043 -0.606 -2.460
C -0.003 0.281 -0.120
H -2.419 0.569 2.074
P 1.102 0.630 -1.465
H 0.487 -0.408 -3.219
C -1.594 0.298 1.440
O 2.495 0.409 -0.767
C -1.024 1.039 0.367
H -1.314 2.005 -0.005
C -0.973 -1.966 2.392
C -0.870 -0.853 1.517

CCCC(=O)C(=O)CCOC, C8H14O3:

Rotational constants (GHz): 1.429, 0.679, 0.560

25
C8H14O3
H 1.080 1.136 1.942
H 1.306 -0.234 0.899
C -0.401 0.905 0.468
H 3.525 1.875 1.513
H 1.880 1.305 -1.012
H 0.261 -2.935 -1.451
H -0.417 -1.610 -2.427
O -1.213 0.019 2.511
H -2.111 -0.291 -1.458
C 1.972 1.639 0.022
H -3.097 -1.118 1.318
C 3.416 1.520 0.488
H 3.752 0.483 0.461
O -0.806 1.559 -0.469
H 4.083 2.105 -0.142
C -2.640 -0.407 0.633
O -1.111 -1.807 -0.487
H 1.658 2.683 0.031
H -1.386 -3.067 -2.107
C -0.644 -2.382 -1.687
H -3.103 -1.702 -1.034
C -1.410 0.133 1.323
C -2.290 -1.052 -0.694
C 1.034 0.827 0.895
H -3.336 0.416 0.466

COCCOC(=O)CCOC, C7H14O4:

Rotational constants (GHz): 1.395, 0.634, 0.492

25
C7H14O4
O -0.518 -1.671 -0.657
H -1.232 2.425 3.259
H -2.584 1.299 0.919
O -0.739 1.036 1.802
O 2.316 -1.234 -1.080
H 1.690 -0.560 -2.931
C 1.315 -0.690 -1.907
H 0.486 -2.652 -2.099
H 2.999 0.591 -0.383
H -2.607 0.552 2.533
C -1.993 -0.764 0.943
H -3.001 -1.165 0.825
H 0.342 2.610 2.456
H 3.851 -0.046 -1.809
H -0.565 -1.338 -2.700
H 4.089 -0.804 -0.219
C -2.063 0.602 1.583
O -1.639 0.192 -1.233
C 0.144 -1.636 -1.930
C -0.701 2.350 2.305
H -1.418 -1.451 1.559
H -1.151 3.055 1.599
H 0.994 0.289 -1.537
C -1.378 -0.669 -0.430
C 3.365 -0.320 -0.867